Calculated enthalpies of isomers (gas phase, 298.15 K, from a machine-learned potential, ±0.012 eV):

C10H11N3O2:

isomer,ΔH relative to the lowest isomer listed (eV)
N#C[C@H]1CC[C@@H]2[C@H]([C@H](O)c3ncon3)[C@@H]21,0.171
N#C[C@H]1CC[C@@H]2[C@H]([C@@H](O)c3ncon3)[C@@H]21,0.165
N#C[C@H]1CC[C@H]2[C@@H]1[C@@H]2[C@H](O)c1ncon1,0.003
N#C[C@H]1CC[C@H]2[C@@H]1[C@@H]2[C@@H](O)c1ncon1,0.000

C14H25NO4S2:

isomer,ΔH relative to the lowest isomer listed (eV)
CC(C)[C@H]1C[C@H](/C=N/O)[C@@H](O[C@H]2CCSC2)[C@H]1S(C)(=O)=O,0.192
CC(C)[C@H]1C[C@H](/C=N/O)[C@H](O[C@@H]2CCSC2)[C@H]1S(C)(=O)=O,0.085
CC(C)[C@H]1C[C@H](/C=N/O)[C@H](O[C@H]2CCSC2)[C@@H]1S(C)(=O)=O,0.025
CC(C)[C@H]1C[C@H](/C=N/O)[C@@H](O[C@@H]2CCSC2)[C@@H]1S(C)(=O)=O,0.000

C6H11F2NO:

isomer,ΔH relative to the lowest isomer listed (eV)
CO[C@@H]1[C@@H](F)CNC[C@H]1F,0.544
C[C@H]1NC[C@H](C(F)F)CO1,0.000

C8H16F3N3S:

isomer,ΔH relative to the lowest isomer listed (eV)
NCCN[C@H]1CSCC[C@@]1(N)C(F)(F)F,0.098
NCCN[C@H]1CSCC[C@]1(N)C(F)(F)F,0.000